Calculated bonds broken and formed (gas phase, 298.15 K, bond dissociation enthalpies in kJ/mol, from a machine-learned potential, ±2 kJ/mol)

O=C(O)CC1=CC(=O)OC1=O + C (methane) -> CCC(=O)O (propionic acid) + O=C1C=CC(=O)O1; broken C-C in O=C(O)CC1=CC(=O)OC1=O 448, C-H in C (methane) 438; formed C-C in CCC(=O)O (propionic acid) 363, C-H in O=C1C=CC(=O)O1 498; ΔH 886 - 861 = 25 kJ/mol

O=C1C=C(C(=O)O)C(=O)O1 + [H][H] (hydrogen) -> O=CC1=CC(=O)OC1=O + O (water); broken C-O in O=C1C=C(C(=O)O)C(=O)O1 416, H-H in [H][H] (hydrogen) 435; formed C-H in O=CC1=CC(=O)OC1=O 339, O-H in O (water) 496; ΔH 851 - 835 = 16 kJ/mol